Reaction thermochemistry, calculated (gas phase, 298.15 K, machine-learned potential, ±0.6 kcal/mol)

reaction: type, heat of reaction (kcal/mol), ΔG (kcal/mol)
CC(=O)C1CCC(Cl)CC1 + O ⇌ CC(=O)C1CCC(O)CC1 + Cl: exchange of chlorine for hydroxyl, 5.8, 6.1